Computed tautomers (isolated molecules, 298.15 K, machine-learned potential, ±0.5 kcal/mol)

tautomer A,tautomer B,ΔH (A to B) (kcal/mol),ΔG (A to B) (kcal/mol)
CCC(N)C(=O)NCC(F)(F)F,CC=C(N)C(O)NCC(F)(F)F,24.4,23.9
CCC(N)C(=O)NCC(F)(F)F,CCC(N)C(O)=NCC(F)(F)F,11.8,11.8
CCC(N)C(=O)NCC(F)(F)F,CCC(=N)C(O)NCC(F)(F)F,20.2,20.6
CCC(N)C(=O)NCC(F)(F)F,CCC(N)=C(O)NCC(F)(F)F,26.0,25.6
CCC(N)C(=O)NCC1CC1,CCC(N)=C(O)NCC1CC1,24.0,23.8
CCC(N)C(=O)NCC1CC1,CCC(N)C(O)=NCC1CC1,13.8,13.7
CCC(N)C(=O)NCC1CC1,CC=C(N)C(O)NCC1CC1,24.8,24.4
CCC(N)C(=O)NCC1CC1,CCC(=N)C(O)NCC1CC1,21.8,21.5
CCC(N)C(=O)NCCC(=O)O,CC=C(N)C(O)NCCC(=O)O,25.8,25.7
CCC(N)C(=O)NCCC(=O)O,CCC(N)C(O)=NCCC(=O)O,15.0,14.8
CCC(N)C(=O)NCCC(=O)O,CCC(N)=C(O)NCCC(=O)O,24.9,25.0
CCC(N)C(=O)NCCC(=O)O,CCC(N)=C(O)NCC=C(O)O,47.8,48.7
CCC(N)C(=O)NCCN,CCC(N)C(O)=NCCN,12.3,12.9
CCC(N)C(=O)NCCN,CC=C(N)C(O)NCCN,26.2,25.8
CCC(N)C(=O)NCCN,CCC(=N)C(O)NCCN,20.4,21.1
CCC(N)C(=O)NCCN,CCC(N)=C(O)NCCN,25.7,25.9
CCC(N)C(=O)NCCO,CCC(=N)C(O)NCCO,20.9,21.3
CCC(N)C(=O)NCCO,CCC(N)C(O)=NCCO,14.2,13.8
CCC(N)C(=O)NCCO,CCC(N)=C(O)NCCO,25.4,24.9
CCC(N)C(=O)NCCO,CC=C(N)C(O)NCCO,25.2,24.8
CCC(N)C(=O)NCF,CCC(=N)C(O)NCF,20.6,21.2
CCC(N)C(=O)NCF,CCC(N)=C(O)NCF,23.3,23.3
CCC(N)C(=O)NCF,CC=C(N)C(O)NCF,20.1,20.1
CCC(N)C(=O)NCF,CCC(N)C(O)=NCF,13.5,13.6
CCC(N)C(=O)NCN(C)C,CC=C(N)C(O)NCN(C)C,24.6,25.2
CCC(N)C(=O)NCN(C)C,CCC(=N)C(O)NCN(C)C,21.5,22.1
CCC(N)C(=O)NCN(C)C,CCC(N)=C(O)NCN(C)C,21.9,22.2
CCC(N)C(=O)NCN(C)C,CCC(N)C(O)=NCN(C)C,11.8,12.3
CCC(N)C(=O)NCS,CC=C(N)C(O)NCS,23.8,23.5
CCC(N)C(=O)NCS,CCC(=N)C(O)NCS,22.1,21.9
CCC(N)C(=O)NCS,CCC(N)=C(O)NCS,22.7,22.5
CCC(N)C(=O)NCS,CCC(N)C(O)=NCS,13.5,13.5